# Bond strengths (computed, gas phase, 298.15 K, ±0.02 eV)

## C[Si](C)(C)C=CCF

bond,radicals formed,bond dissociation enthalpy (eV)
C-H,C[Si](C)(C)C=[C]CF + [H],4.560
C-H,C[Si](C)(C)[C]=CCF + [H],4.417
C-Si,C[Si](C)C + [CH]=CCF,4.403
C-H,[CH2][Si](C)(C)C=CCF + [H],4.400
C-C,[CH]=C[Si](C)(C)C + [CH2]F,4.244
C-F,[CH2]C=C[Si](C)(C)C + [F],4.155
C-Si,[CH3] + C[Si](C)C=CCF,3.998
C-H,C[Si](C)(C)C=C[CH]F + [H],3.575

## C[Si](C)(C)C=CC[SiH3]

bond,radicals formed,bond dissociation enthalpy (eV)
C-H,C[Si](C)(C)C=[C]C[SiH3] + [H],4.549
C-H,C[Si](C)(C)[C]=CC[SiH3] + [H],4.457
C-Si,C[Si](C)C + [CH]=CC[SiH3],4.453
C-H,[CH2][Si](C)(C)C=CC[SiH3] + [H],4.394
C-C,[CH]=C[Si](C)(C)C + [CH2][SiH3],4.171
Si-H,C[Si](C)(C)C=CC[SiH2] + [H],4.025
C-Si,[CH3] + C[Si](C)C=CC[SiH3],3.997
C-H,C[Si](C)(C)C=C[CH][SiH3] + [H],3.698
C-Si,[CH2]C=C[Si](C)(C)C + [SiH3],3.131

## C[Si](C)(C)CC=CCN

bond,radicals formed,bond dissociation enthalpy (eV)
C-H,C[Si](C)(C)CC=[C]CN + [H],4.711
C-H,C[Si](C)(C)C[C]=CCN + [H],4.644
C-H,[CH2][Si](C)(C)CC=CCN + [H],4.391
N-H,C[Si](C)(C)CC=CC[NH] + [H],4.350
C-C,[CH2][Si](C)(C)C + [CH]=CCN,4.329
C-C,[CH]=CC[Si](C)(C)C + [CH2]N,4.064
C-Si,[CH3] + C[Si](C)CC=CCN,4.020
C-H,C[Si](C)(C)[CH]C=CCN + [H],3.752
C-H,C[Si](C)(C)CC=C[CH]N + [H],3.362
C-Si,C[Si](C)C + [CH2]C=CCN,3.346
C-N,[CH2]C=CC[Si](C)(C)C + [NH2],3.030

## Cc1ccc(C=CCC(=O)O)cc1

bond,radicals formed,bond dissociation enthalpy (eV)
C-C,Cc1cc[c]cc1 + [CH]=CCC(=O)O,5.078
C-H,Cc1[c]cc(C=CCC(=O)O)cc1 + [H],4.872
C-H,Cc1c[c]c(C=CCC(=O)O)cc1 + [H],4.863
C-H,Cc1ccc(C=[C]CC(=O)O)cc1 + [H],4.769
O-H,Cc1ccc(C=CCC([O])=O)cc1 + [H],4.746
C-O,Cc1ccc(C=CC[C]=O)cc1 + [OH],4.729
C-H,Cc1ccc([C]=CCC(=O)O)cc1 + [H],4.524
C-C,[CH3] + O=C(O)CC=Cc1cc[c]cc1,4.489
C-C,[CH]=Cc1ccc(C)cc1 + [CH2]C(=O)O,4.199
C-H,[CH2]c1ccc(C=CCC(=O)O)cc1 + [H],3.820
C-H,Cc1ccc(C=C[CH]C(=O)O)cc1 + [H],3.319
C-C,[CH2]C=Cc1ccc(C)cc1 + O=[C]O,3.173

## Cc1ccc(C=CCCC#N)cc1

bond,radicals formed,bond dissociation enthalpy (eV)
C-C,[CH2]CC=Cc1ccc(C)cc1 + [C]#N,5.262
C-C,Cc1cc[c]cc1 + [CH]=CCCC#N,5.062
C-H,Cc1[c]cc(C=CCCC#N)cc1 + [H],4.881
C-H,Cc1c[c]c(C=CCCC#N)cc1 + [H],4.859
C-H,Cc1ccc(C=[C]CCC#N)cc1 + [H],4.718
C-C,[CH3] + N#CCCC=Cc1cc[c]cc1,4.493
C-H,Cc1ccc([C]=CCCC#N)cc1 + [H],4.490
C-C,[CH]=Cc1ccc(C)cc1 + [CH2]CC#N,4.432
C-H,Cc1ccc(C=CC[CH]C#N)cc1 + [H],4.048
C-H,[CH2]c1ccc(C=CCCC#N)cc1 + [H],3.820
C-H,Cc1ccc(C=C[CH]CC#N)cc1 + [H],3.572
C-C,[CH2]C=Cc1ccc(C)cc1 + [CH2]C#N,2.785

## Cc1ccc(CC=Cc2ccc(C#N)cc2)cc1

bond,radicals formed,bond dissociation enthalpy (eV)
C-C,Cc1ccc(CC=Cc2cc[c]cc2)cc1 + [C]#N,5.840
C-C,[CH]=CCc1ccc(C)cc1 + N#Cc1cc[c]cc1,5.122
C-H,Cc1ccc(CC=Cc2c[c]c(C#N)cc2)cc1 + [H],4.953
C-H,Cc1c[c]c(CC=Cc2ccc(C#N)cc2)cc1 + [H],4.882
C-H,Cc1[c]cc(CC=Cc2ccc(C#N)cc2)cc1 + [H],4.877
C-H,Cc1ccc(CC=Cc2[c]cc(C#N)cc2)cc1 + [H],4.876
C-H,Cc1ccc(C[C]=Cc2ccc(C#N)cc2)cc1 + [H],4.668
C-C,[CH3] + N#Cc1ccc(C=CCc2cc[c]cc2)cc1,4.485
C-H,Cc1ccc(CC=[C]c2ccc(C#N)cc2)cc1 + [H],4.418
C-C,[CH2]c1ccc(C)cc1 + [CH]=Cc1ccc(C#N)cc1,3.878
C-H,[CH2]c1ccc(CC=Cc2ccc(C#N)cc2)cc1 + [H],3.877
C-C,Cc1cc[c]cc1 + [CH2]C=Cc1ccc(C#N)cc1,3.646
C-H,Cc1ccc([CH]C=Cc2ccc(C#N)cc2)cc1 + [H],3.370

## ClC=CCC1CC1

bond,radicals formed,bond dissociation enthalpy (eV)
C-H,Cl[C]=CCC1CC1 + [H],4.726
C-H,ClC=CCC1[CH]C1 + [H],4.713
C-H,ClC=[C]CC1CC1 + [H],4.698
C-H,ClC=CC[C]1CC1 + [H],4.624
C-C,[CH]=CCl + [CH2]C1CC1,4.313
C-Cl,[Cl] + [CH]=CCC1CC1,4.142
C-H,ClC=C[CH]C1CC1 + [H],3.608
C-C,[CH2]C=CCl + [CH]1CC1,3.586

## ClCC=CC1CC1

bond,radicals formed,bond dissociation enthalpy (eV)
C-C,[CH]=CCCl + [CH]1CC1,4.813
C-H,ClC[C]=CC1CC1 + [H],4.720
C-H,ClCC=CC1[CH]C1 + [H],4.692
C-H,ClCC=[C]C1CC1 + [H],4.640
C-C,[CH2]Cl + [CH]=CC1CC1,4.291
C-H,ClCC=C[C]1CC1 + [H],4.094
C-H,Cl[CH]C=CC1CC1 + [H],3.556
C-Cl,[Cl] + [CH2]C=CC1CC1,2.942